Reaction enthalpies from bond strengths (computed, isolated molecules, 298.15 K, bond dissociation enthalpies in kJ/mol, ±2 kJ/mol)

FCOc1ccccc1 + Cl (hydrogen chloride) -> FCOc1cccc(Cl)c1 + [H][H] (hydrogen)
Broken: C-H in FCOc1ccccc1 471.4, Cl-H in Cl (hydrogen chloride) 431.1
Formed: C-Cl in FCOc1cccc(Cl)c1 404.1, H-H in [H][H] (hydrogen) 435.4
ΔH = 902.5 - 839.5 = 63.0 kJ/mol